## Reaction enthalpies from bond strengths, computed (isolated molecules, 298.15 K, bond dissociation enthalpies in kcal/mol, ±0.6 kcal/mol)

COC(=O)C1CCCC(OC(C)=O)N1 + N -> CC(=O)OC1CCCC(N)N1 + COC=O: ΔH 12.0 kcal/mol
  broken: C-C in COC(=O)C1CCCC(OC(C)=O)N1 86.3, N-H in N 107.2
  formed: C-N in CC(=O)OC1CCCC(N)N1 82.1, C-H in COC=O 99.4